**Bond lengths and angles, calculated (gas phase, atoms numbered as in the SMILES, hydrogens last)**

**OB(O)[C@@H]1CC[C@H](/C=N/c2cccnn2)O1**

bond     length (Å)
O1-B2    1.356
B2-O3    1.359
B2-C4    1.580
C4-C5    1.526
C5-C6    1.526
C6-C7    1.525
C7-C8    1.503
C8=N9    1.272
N9-C10   1.408
C10:C11  1.399
C11:C12  1.373
C12:C13  1.396
C13:N14  1.327
N14:N15  1.334
C7-O16   1.435
O16-C4   1.446
N15:C10  1.330

angle       value (degrees)
O1-B2-O3    120.6
O1-B2-C4    120.8
O3-B2-C4    118.6
B2-C4-C5    115.3
B2-C4-O16   108.5
C5-C4-O16   104.2
C4-C5-C6    101.4
C5-C6-C7    102.1
C6-C7-C8    114.3
C6-C7-O16   106.8
C8-C7-O16   106.8
C7-C8-N9    122.0
C8-N9-C10   116.9
N9-C10-C11  118.4

**OB(O)[C@@H]1CC[C@H](Cc2cnc3ccccc3n2)CCOC1**

bond     length (Å)
O1-B2    1.368
B2-O3    1.368
B2-C4    1.581
C4-C5    1.536
C5-C6    1.538
C6-C7    1.535
C7-C8    1.536
C8-C9    1.500
C9:C10   1.426
C10:N11  1.308
N11:C12  1.364
C12:C13  1.413
C13:C14  1.371
C14:C15  1.414
C15:C16  1.371
C16:C17  1.414
C17:N18  1.363
C7-C19   1.529
C19-C20  1.521
C20-O21  1.414
O21-C22  1.424
C22-C4   1.524
N18:C9   1.313
C17:C12  1.414

angle      value (degrees)
O1-B2-O3   123.4
O1-B2-C4   118.8
O3-B2-C4   117.8
B2-C4-C5   113.0
B2-C4-C22  110.9
C5-C4-C22  114.5
C4-C5-C6   115.0
C5-C6-C7   115.9
C6-C7-C8   110.1
C6-C7-C19  115.3
C8-C7-C19  110.8
C7-C8-C9   111.9
C8-C9-C10  120.8
C8-C9-N18  118.0

**OB(O)[C@@H]1CC[C@@]2(/C=N/c3ccnc(C(F)F)n3)CCC[C@@H]12**

bond     length (Å)
O1-B2    1.366
B2-O3    1.363
B2-C4    1.587
C4-C5    1.541
C5-C6    1.529
C6-C7    1.535
C7-C8    1.488
C8=N9    1.276
N9-C10   1.392
C10:C11  1.398
C11:C12  1.378
C12:N13  1.344
N13:C14  1.324
C14-C15  1.509
C15-F16  1.357
C15-F17  1.352
C14:N18  1.333
C7-C19   1.546
C19-C20  1.527
C20-C21  1.524
C21-C22  1.534
C22-C4   1.531
C22-C7   1.584
N18:C10  1.333

angle       value (degrees)
O1-B2-O3    116.8
O1-B2-C4    116.2
O3-B2-C4    127.0
B2-C4-C5    111.2
B2-C4-C22   116.1
C5-C4-C22   102.7
C4-C5-C6    102.8
C5-C6-C7    104.8
C6-C7-C8    114.4
C6-C7-C19   114.8
C6-C7-C22   105.3
C8-C7-C19   111.0
C8-C7-C22   105.7
C19-C7-C22  104.6

**OB(O)[C@@H]1CC[C@@H]2[C@H]1CC[C@@H]2C(F)F**

bond     length (Å)
O1-B2    1.362
B2-O3    1.370
B2-C4    1.573
C4-C5    1.532
C5-C6    1.525
C6-C7    1.536
C7-C8    1.564
C8-C9    1.537
C9-C10   1.529
C10-C11  1.528
C11-C12  1.500
C12-F13  1.363
C12-F14  1.364
C8-C4    1.553
C11-C7   1.537

angle      value (degrees)
O1-B2-O3   117.3
O1-B2-C4   118.6
O3-B2-C4   124.0
B2-C4-C5   115.9
B2-C4-C8   111.7
C5-C4-C8   103.3
C4-C5-C6   102.6
C5-C6-C7   103.6
C6-C7-C8   105.1
C6-C7-C11  116.1
C8-C7-C11  104.7
C7-C8-C9   105.8
C7-C8-C4   105.7
C9-C8-C4   114.1

**OB(O)[C@@H]1CC[C@@H]2C[C@@H](Br)C[C@H]2N1**

bond     length (Å)
O1-B2    1.367
B2-O3    1.363
B2-C4    1.592
C4-C5    1.533
C5-C6    1.531
C6-C7    1.516
C7-C8    1.522
C8-C9    1.543
C9-Br10  1.959
C9-C11   1.542
C11-C12  1.522
C12-N13  1.451
N13-C4   1.480
C12-C7   1.522

angle       value (degrees)
O1-B2-O3    117.4
O1-B2-C4    124.6
O3-B2-C4    117.9
B2-C4-C5    114.6
B2-C4-N13   113.6
C5-C4-N13   109.3
C4-C5-C6    112.2
C5-C6-C7    108.0
C6-C7-C8    119.2
C6-C7-C12   110.4
C8-C7-C12   101.7
C7-C8-C9    103.7
C8-C9-Br10  111.4
C8-C9-C11   106.6